## Conformers (calculated, isolated molecules, atoms numbered as in the SMILES, hydrogens last, ±0.4 kJ/mol)

### C=C[C@@H](CC(=O)O)OC=N

conformer: shape, relative energy (kJ/mol)
1: C1-C2-C3-C4 111°; C2-C3-C4-C5 -107°; C3-C4-C5-O6 119°; C4-C5-O7-H17 -1°; C2-C3-O8-C9 164°; hydrogen bond O7-H···N10 1.84 Å, 0.0
2: C1-C2-C3-C4 -118°; C2-C3-C4-C5 -68°; C3-C4-C5-O6 -7°; C4-C5-O7-H17 179°; C2-C3-O8-C9 158°, 0.4
3: C1-C2-C3-C4 106°; C2-C3-C4-C5 -74°; C3-C4-C5-O6 -18°; C4-C5-O7-H17 178°; C2-C3-O8-C9 159°, 1.9
4: C1-C2-C3-C4 -125°; C2-C3-C4-C5 63°; C3-C4-C5-O6 86°; C4-C5-O7-H17 178°; C2-C3-O8-C9 159°, 6.5
5: C1-C2-C3-C4 -126°; C2-C3-C4-C5 58°; C3-C4-C5-O6 -94°; C4-C5-O7-H17 -178°; C2-C3-O8-C9 159°, 6.6

### O=[N+]([O-])C/C(O)=C/c1ccccc1

1: O1-N2-C4-C5 -123°; N2-C4-C5-O6 -61°; C4-C5-O6-H16 25°; C5-C7-C8-C9 -1°; hydrogen bond O6-H···O3 1.94 Å, 0.0
2: O1-N2-C4-C5 -147°; N2-C4-C5-O6 66°; C4-C5-O6-H16 177°; C5-C7-C8-C9 134°, 6.8
3: O1-N2-C4-C5 85°; N2-C4-C5-O6 175°; C4-C5-O6-H16 173°; C5-C7-C8-C9 -43°, 11.1
4: O1-N2-C4-C5 89°; N2-C4-C5-O6 176°; C4-C5-O6-H16 -13°; C5-C7-C8-C9 -177°, 26.6

### O=[N+]([O-])C/C(O)=C\c1ccccc1

1: O1-N2-C4-C5 -117°; N2-C4-C5-O6 -68°; C4-C5-O6-H16 29°; C5-C7-C8-C9 -46°; hydrogen bond O6-H···O3 2.04 Å, 0.0
2: O1-N2-C4-C5 145°; N2-C4-C5-O6 -72°; C4-C5-O6-H16 174°; C5-C7-C8-C9 134°, 4.0
3: O1-N2-C4-C5 59°; N2-C4-C5-O6 -62°; C4-C5-O6-H16 26°; C5-C7-C8-C9 84°; hydrogen bond O6-H···O1 1.97 Å, 6.6

### C#CCCC=C=CC#CC

1: C2-C3-C4-C5 -61°; C3-C4-C5-C6 -118°, 0.0
2: C2-C3-C4-C5 -62°; C3-C4-C5-C6 -118°, 0.0
3: C2-C3-C4-C5 -61°; C3-C4-C5-C6 -116°, 0.4
4: C2-C3-C4-C5 -177°; C3-C4-C5-C6 -117°, 1.3
5: C2-C3-C4-C5 64°; C3-C4-C5-C6 -121°, 2.5

### C=Cc1cc(NN)cc(S)c1OC

1: C1-C2-C3-C4 -27°; C4-C5-N6-N7 -156°; C5-N6-N7-H19 34°; C8-C9-S10-H22 -167°; C9-C11-O12-C13 95°, 0.0
2: C1-C2-C3-C4 24°; C4-C5-N6-N7 25°; C5-N6-N7-H19 34°; C8-C9-S10-H22 165°; C9-C11-O12-C13 -94°, 0.0
3: C1-C2-C3-C4 25°; C4-C5-N6-N7 -158°; C5-N6-N7-H19 33°; C8-C9-S10-H22 167°; C9-C11-O12-C13 -95°, 0.4
4: C1-C2-C3-C4 -24°; C4-C5-N6-N7 25°; C5-N6-N7-H19 92°; C8-C9-S10-H22 -166°; C9-C11-O12-C13 95°, 4.4

### C[C@@H](Cl)CCN

1: C1-C2-C4-C5 172°; C2-C4-C5-N6 -63°; C4-C5-N6-H15 168°, 0.0
2: C1-C2-C4-C5 61°; C2-C4-C5-N6 57°; C4-C5-N6-H15 64°, 2.8
3: C1-C2-C4-C5 174°; C2-C4-C5-N6 -177°; C4-C5-N6-H15 176°, 3.6
4: C1-C2-C4-C5 174°; C2-C4-C5-N6 -177°; C4-C5-N6-H15 -62°, 4.3
5: C1-C2-C4-C5 64°; C2-C4-C5-N6 176°; C4-C5-N6-H15 -58°, 6.8